## Calculated bond dissociation enthalpy by substituent (isolated molecules, 298.15 K, ±0.6 kcal/mol)

| substituent | molecule | product | bond dissociation enthalpy (kcal/mol) |
| --- | --- | --- | --- |
| dihydroxyboryl | Cc1ccc(C(C=O)CB(O)O)cc1 | Cc1ccc([CH]C=O)cc1 + [CH2]B(O)O | 68.3 |
| cyclobutyl | Cc1ccc(C(C=O)CC2CCC2)cc1 | Cc1ccc([CH]C=O)cc1 + [CH2]C1CCC1 | 71.3 |
| H | Cc1ccc(C(C)C=O)cc1 | Cc1ccc([CH]C=O)cc1 + [CH3] | 71.8 |
| dimethylphosphino | Cc1ccc(C(C=O)CP(C)C)cc1 | Cc1ccc([CH]C=O)cc1 + [CH2]P(C)C | 67.1 |
| isopropenyl | C=C(C)CC(C=O)c1ccc(C)cc1 | [CH2]C(=C)C + Cc1ccc([CH]C=O)cc1 | 58.4 |